**Enthalpies of isomers, calculated (gas phase, 298.15 K, ±2 kJ/mol)**

C6H12O4Si:

isomer: enthalpy above the lowest of these (kJ/mol)
COC(=O)[SiH2]OCCC(C)=O: 0
CC(=O)OC(C[SiH3])OC(C)=O: 23
CC(=O)OCC(=O)C[C@H](O)[SiH3]: 111

C6H5N7O2S:

COC(=O)/C(=N\c1nn[nH]n1)c1ncsn1: 0
O=C(Nc1cnncc1NO)c1nnsn1: 116

C5H8N2O:

CCc1coc(N)n1: 0
CCc1nc(N)co1: 15
Cc1nc(CN)co1: 24
Cc1coc(CN)n1: 27
CCNc1ncco1: 36
CN(C)c1cocn1: 84
CCc1cc(N)on1: 105
Cc1cc(CN)on1: 125